**Reaction enthalpies from bond strengths, computed (isolated molecules, 298.15 K, bond dissociation enthalpies in kJ/mol, ±2 kJ/mol)**

N#CCCPCCl + Br → N#CCCBr + PCCl
Broken: C-P in N#CCCPCCl 309.7, Br-H in Br 364.7
Formed: C-Br in N#CCCBr 293.6, P-H in PCCl 343.7
ΔH = 674.4 - 637.3 = 37.1 kJ/mol

NC(=O)PCC(=O)O + S → NS + O=CPCC(=O)O
Broken: N-C in NC(=O)PCC(=O)O 393.8, S-H in S 380.5
Formed: N-S in NS 278.6, C-H in O=CPCC(=O)O 351.2
ΔH = 774.3 - 629.8 = 144.5 kJ/mol